# Computed bonds broken and formed (isolated molecules, 298.15 K, bond dissociation enthalpies in kJ/mol, from a machine-learned potential, ±2 kJ/mol)

COc1ccc(C2C=N2)cc1 + hydrogen fluoride (F) → Fc1ccc(C2C=N2)cc1 + methanol (CO): ΔH 28.6 kJ/mol
  broken: C-O in COc1ccc(C2C=N2)cc1 426.2, F-H in hydrogen fluoride (F) 570.3
  formed: C-F in Fc1ccc(C2C=N2)cc1 529.8, O-H in methanol (CO) 438.1